## Geometry and vibrations, computed (isolated molecules, Å, at the energy minimum)

### C=C[C@@H](C)CC(N)=O, C6H11NO

Vibrational wavenumbers, cm⁻¹: 37, 66, 85, 175, 236, 257, 300, 313, 324, 422, 490, 548, 589, 685, 712, 840, 873, 926, 945, 966, 1001, 1019, 1074, 1106, 1150, 1182, 1243, 1285, 1320, 1343, 1350, 1412, 1414, 1464, 1479, 1503, 1509, 1629, 1693, 1767, 3030, 3034, 3068, 3088, 3105, 3120, 3121, 3147, 3238, 3604, 3745
Zero-point energy: 431 kJ/mol
Entropy at 298.15 K (vibrations below 60 cm^-1 counted as 60): 400.4 J/(mol K)
Rotational constants (GHz): 2.750, 1.455, 1.194

19
C=C[C@@H](C)CC(N)=O
H -1.434 -0.638 0.059
C -0.402 -0.723 -0.285
O -1.056 1.048 1.960
C 0.092 0.835 1.621
C -0.153 -2.127 -0.824
H -0.791 2.014 -2.418
H 0.846 2.610 2.259
C 0.497 -0.447 0.925
H 1.546 -0.422 0.619
C -0.166 0.310 -1.346
H 0.781 0.242 -1.876
N 1.098 1.716 1.876
H -0.797 -2.334 -1.676
H 1.995 1.613 1.444
H 0.386 -1.253 1.653
C -1.018 1.288 -1.651
H 0.883 -2.237 -1.152
H -0.344 -2.878 -0.057
H -1.961 1.384 -1.130

### C=C[C@@H](C)CC1CC1, C8H14

Vibrational wavenumbers, cm⁻¹: 58, 75, 100, 166, 234, 272, 309, 339, 370, 441, 508, 695, 779, 808, 820, 846, 903, 933, 939, 944, 999, 1006, 1023, 1045, 1072, 1074, 1130, 1148, 1158, 1203, 1222, 1230, 1273, 1301, 1319, 1346, 1365, 1408, 1430, 1463, 1473, 1487, 1503, 1507, 1519, 1693, 3006, 3027, 3029, 3052, 3102, 3117, 3123, 3138, 3143, 3144, 3167, 3225, 3233, 3238
Zero-point energy: 524 kJ/mol
Entropy at 298.15 K (vibrations below 60 cm^-1 counted as 60): 395.0 J/(mol K)
Rotational constants (GHz): 3.099, 1.242, 1.010

22
C=C[C@@H](C)CC1CC1
H 1.544 2.527 0.959
C 0.116 -1.751 0.699
H 2.156 -1.586 1.192
H -0.845 0.820 -1.356
H 0.273 -2.646 -1.880
C -0.631 2.727 0.527
H -1.239 3.023 -0.315
H 1.101 2.266 -0.788
H 1.133 -0.594 -0.747
C 0.110 -0.932 -0.555
H -1.794 -0.017 -0.141
C -0.273 1.274 0.641
H -1.384 -2.131 -1.565
C 0.777 2.272 0.244
H -0.192 0.879 1.644
H -0.366 -1.190 -2.655
H 1.125 -2.595 2.347
C 1.187 -1.991 1.454
H -0.844 -2.171 0.992
C -0.366 -1.776 -1.736
C -0.778 0.306 -0.393
H -0.808 3.285 1.434

### C=C[C@@H](C)CCN, C6H13N

Vibrational wavenumbers, cm⁻¹: 60, 95, 150, 218, 236, 265, 298, 324, 362, 490, 506, 698, 776, 857, 871, 898, 933, 977, 997, 1025, 1028, 1085, 1107, 1148, 1184, 1221, 1256, 1316, 1331, 1348, 1361, 1389, 1410, 1431, 1462, 1479, 1503, 1508, 1512, 1663, 1691, 2994, 3019, 3029, 3039, 3074, 3082, 3104, 3118, 3125, 3137, 3230, 3502, 3584
Zero-point energy: 482 kJ/mol
Entropy at 298.15 K (vibrations below 60 cm^-1 counted as 60): 380.7 J/(mol K)
Rotational constants (GHz): 3.093, 1.969, 1.422

20
C=C[C@@H](C)CCN
H 0.705 2.657 1.018
C -0.818 -0.447 0.827
H -1.835 -0.055 0.732
C 0.016 0.981 -1.048
H 0.074 1.643 2.323
N 0.628 -2.312 0.147
H 0.807 1.133 -2.998
H 0.636 -3.250 -0.229
C 0.975 0.866 -1.965
C 0.171 0.642 0.404
H 1.187 0.270 0.563
C -0.711 -1.733 0.024
H -1.022 2.306 1.110
H -0.652 -0.675 1.882
H -0.996 -1.537 -1.016
C -0.026 1.888 1.265
H 1.963 0.511 -1.698
H -0.963 1.349 -1.348
H -1.423 -2.456 0.422
H 1.283 -1.781 -0.413